## Enthalpies of isomers (computed, gas phase, 298.15 K, machine-learned potential, ±0.3 kcal/mol)

### C14H13F3O

isomer: enthalpy above the lowest of these (kcal/mol)
Cc1ccc(/C=C/C=C/C=C/OC(F)(F)F)cc1: 0.6
Cc1ccc(/C=C/C=C\C=C/OC(F)(F)F)cc1: 1.5
Cc1ccc(/C=C/C=C/C=C\OC(F)(F)F)cc1: 0.0
Cc1ccc(/C=C/C=C\C=C\OC(F)(F)F)cc1: 1.8

### C14H19ClN4O3S

COc1cc([C@@H](C)CCl)n([C@@H](N)Oc2ccc(O)c(SC)n2)n1: 1.7
COc1cc([C@@H](C)CCl)n([C@H](N)Oc2ccc(O)c(SC)n2)n1: 0.0

### C14H25F2N3OSSi

C[Si](C)(C)C(F)(F)[C@@H]1CC[C@@H](S)CC[C@H]1COc1cn[nH]n1: 0.8
C[Si](C)(C)C(F)(F)[C@@H]1CC[C@H](S)CC[C@H]1COc1cn[nH]n1: 0.0
C[Si](C)(C)C(F)(F)[C@@H]1CC[C@@H](S)CC[C@@H]1COc1cn[nH]n1: 2.0
C[Si](C)(C)C(F)(F)[C@@H]1CC[C@H](S)CC[C@@H]1COc1cn[nH]n1: 2.4